# Computed bonds broken and formed (gas phase, 298.15 K, bond dissociation enthalpies in kJ/mol, machine-learned potential, ±2 kJ/mol)

COC(=O)NC(N)=S + water, O → NC(=S)NC(=O)O + methanol, CO
Broken: C-O in COC(=O)NC(N)=S 427.3, O-H in water, O 496.4
Formed: C-O in NC(=S)NC(=O)O 464.5, O-H in methanol, CO 438.1
ΔH = 923.7 - 902.6 = 21.1 kJ/mol

O=NOCC(=O)O + ammonia, N → hydroxylamine, NO + O=CCON=O
Broken: O-C in O=NOCC(=O)O 456.3, N-H in ammonia, N 448.6
Formed: O-N in hydroxylamine, NO 265.9, C-H in O=CCON=O 374.1
ΔH = 904.9 - 640.0 = 264.9 kJ/mol